Conformers, computed (isolated molecules, atoms numbered as in the SMILES, hydrogens last, machine-learned potential, ±0.1 kcal/mol)

**C#C/C(C)=C\CC(=O)O**

conformer: shape | relative energy (kcal/mol)
1: C3-C5-C6-C7 -134°; C5-C6-C7-O8 -4°; C6-C7-O9-H17 179° | 0.00
2: C3-C5-C6-C7 -121°; C5-C6-C7-O8 128°; C6-C7-O9-H17 -180° | 0.76
3: C3-C5-C6-C7 -90°; C5-C6-C7-O8 -110°; C6-C7-O9-H17 0° | 2.67
4: C3-C5-C6-C7 -134°; C5-C6-C7-O8 -6°; C6-C7-O9-H17 -2° | 4.77

**COC[C@@H](Br)CCc1ccncc1**

1: C1-O2-C3-C4 -177°; O2-C3-C4-Br5 176°; C3-C4-C6-C7 177°; C4-C6-C7-C8 -57°; C6-C7-C8-C9 106° | 0.00
2: C1-O2-C3-C4 177°; O2-C3-C4-Br5 179°; C3-C4-C6-C7 -65°; C4-C6-C7-C8 70°; C6-C7-C8-C9 55° | 0.75
3: C1-O2-C3-C4 177°; O2-C3-C4-Br5 -70°; C3-C4-C6-C7 173°; C4-C6-C7-C8 -58°; C6-C7-C8-C9 101° | 0.81
4: C1-O2-C3-C4 -180°; O2-C3-C4-Br5 -178°; C3-C4-C6-C7 -52°; C4-C6-C7-C8 -176°; C6-C7-C8-C9 96° | 0.93
5: C1-O2-C3-C4 -177°; O2-C3-C4-Br5 172°; C3-C4-C6-C7 75°; C4-C6-C7-C8 62°; C6-C7-C8-C9 76° | 1.56

**O=C(O)N(CO)B(O)O**

1: O1-C2-O3-H10 1°; O1-C2-N4-C5 -178°; C2-N4-C5-O6 101°; N4-C5-O6-H13 72°; C2-N4-B7-O8 6°; hydrogen bond O8-H···O1 1.84 Å | 0.00
2: O1-C2-O3-H10 0°; O1-C2-N4-C5 3°; C2-N4-C5-O6 104°; N4-C5-O6-H13 73°; C2-N4-B7-O8 7°; hydrogen bond O6-H···O9 2.30 Å | 2.62
3: O1-C2-O3-H10 1°; O1-C2-N4-C5 -175°; C2-N4-C5-O6 81°; N4-C5-O6-H13 177°; C2-N4-B7-O8 -179°; hydrogen bond O9-H···O1 1.83 Å | 2.85
4: O1-C2-O3-H10 179°; O1-C2-N4-C5 -4°; C2-N4-C5-O6 108°; N4-C5-O6-H13 -73°; C2-N4-B7-O8 -157°; hydrogen bond O3-H···O9 1.78 Å; hydrogen bond O8-H···O6 2.07 Å | 4.68